Molecules relaxed and distorted, calculated positions (Å). Atoms in the order of the SMILES, hydrogens last

## C=C(C)/C=C/C(=C)CC

1.551 eV higher:
{"atoms": ["C", "C", "C", "C", "C", "C", "C", "C", "C", "H", "H", "H", "H", "H", "H", "H", "H", "H", "H", "H", "H", "H", "H"],
 "positions": [[1.993, 2.404, -1.568], [1.847, 1.051, -1.186], [2.89, 0.038, -1.531], [0.672, 0.694, -0.506], [0.384, -0.533, -0.149], [-0.881, -0.95, 0.64], [-0.985, -2.171, 1.044], [-1.92, 0.133, 0.924], [-3.024, -0.464, 1.722], [2.906, 2.676, -2.086], [1.259, 3.02, -1.343], [3.754, 0.57, -2.059], [3.25, -0.373, -0.606], [2.483, -0.745, -2.157], [-0.068, 1.545, -0.264], [1.123, -1.332, -0.319], [-0.146, -2.936, 0.741], [-1.801, -2.586, 1.503], [-2.117, 0.555, 0.022], [-1.302, 0.822, 1.524], [-2.798, -0.863, 2.656], [-3.711, 0.439, 1.892], [-3.558, -1.168, 1.222]]}

Relaxed:
{"atoms": ["C", "C", "C", "C", "C", "C", "C", "C", "C", "H", "H", "H", "H", "H", "H", "H", "H", "H", "H", "H", "H", "H", "H"],
 "positions": [[2.014, 2.399, -1.574], [1.851, 1.115, -1.216], [2.877, 0.073, -1.551], [0.652, 0.716, -0.487], [0.383, -0.539, -0.082], [-0.818, -0.956, 0.638], [-0.958, -2.247, 0.975], [-1.848, 0.093, 0.965], [-3.071, -0.403, 1.72], [2.89, 2.725, -2.118], [1.269, 3.144, -1.33], [3.706, 0.514, -2.098], [3.269, -0.392, -0.646], [2.443, -0.72, -2.161], [-0.056, 1.51, -0.278], [1.097, -1.327, -0.296], [-0.192, -2.966, 0.719], [-1.825, -2.615, 1.505], [-2.164, 0.564, 0.03], [-1.36, 0.883, 1.541], [-2.794, -0.836, 2.68], [-3.755, 0.422, 1.91], [-3.609, -1.158, 1.15]]}

## CO[C@](O)(CCC(=O)O)C(F)F

Relaxed:
{"atoms": ["C", "O", "C", "O", "C", "C", "C", "O", "O", "C", "F", "F", "H", "H", "H", "H", "H", "H", "H", "H", "H", "H"],
 "positions": [[0.818, 0.046, -2.353], [0.65, 0.362, -0.973], [0.407, -0.712, -0.109], [-0.683, -1.488, -0.493], [0.252, -0.1, 1.29], [-0.437, 1.255, 1.336], [-1.881, 1.256, 0.935], [-2.508, 0.321, 0.49], [-2.449, 2.454, 1.128], [1.573, -1.708, -0.06], [1.683, -2.405, -1.213], [2.742, -1.042, 0.119], [0.091, -0.697, -2.671], [0.658, 0.975, -2.891], [1.826, -0.319, -2.549], [-1.482, -1.003, -0.233], [1.248, 0.037, 1.712], [-0.274, -0.823, 1.914], [-0.388, 1.665, 2.346], [0.074, 1.964, 0.688], [-3.365, 2.38, 0.834], [1.447, -2.42, 0.756]]}

4.996 eV higher:
{"atoms": ["C", "O", "C", "O", "C", "C", "C", "O", "O", "C", "F", "F", "H", "H", "H", "H", "H", "H", "H", "H", "H", "H"],
 "positions": [[0.858, 0.056, -2.419], [0.706, 0.386, -0.815], [0.427, -0.848, -0.057], [-0.836, -1.554, -0.486], [0.232, -0.11, 1.409], [-0.519, 1.291, 1.393], [-1.793, 1.319, 0.86], [-2.371, 0.246, 0.483], [-2.425, 2.379, 1.161], [1.553, -1.57, -0.06], [1.784, -2.372, -1.221], [2.761, -1.138, 0.231], [-0.056, -0.673, -2.682], [0.587, 1.102, -2.775], [1.842, -0.359, -2.561], [-1.513, -1.035, -0.319], [1.256, 0.031, 1.766], [-0.243, -0.911, 1.919], [-0.424, 1.671, 2.434], [0.223, 1.96, 0.638], [-3.197, 2.521, 0.815], [1.568, -2.412, 0.804]]}

## COC(=O)/C=N\OC(=O)CCCl

9.438 eV higher:
{"atoms": ["C", "O", "C", "O", "C", "N", "O", "C", "O", "C", "C", "Cl", "H", "H", "H", "H", "H", "H", "H", "H"],
 "positions": [[2.331, 2.809, -2.244], [1.205, 3.003, -1.524], [0.572, 1.784, -1.07], [1.445, 0.902, -1.129], [-0.828, 1.867, -0.697], [-1.56, 0.97, -0.093], [-0.761, -0.046, 0.26], [-1.277, -1.157, 1.223], [-2.39, -1.085, 1.286], [-0.371, -2.037, 1.329], [-1.13, -3.434, 2.206], [-0.098, -4.566, 2.639], [2.874, 2.678, -1.534], [2.628, 4.179, -2.563], [2.237, 2.366, -2.96], [-1.416, 2.617, -1.097], [0.049, -2.514, 0.323], [0.362, -1.737, 2.2], [-1.754, -2.949, 2.729], [-1.747, -3.679, 1.381]]}

Relaxed:
{"atoms": ["C", "O", "C", "O", "C", "N", "O", "C", "O", "C", "C", "Cl", "H", "H", "H", "H", "H", "H", "H", "H"],
 "positions": [[2.32, 3.028, -2.195], [0.973, 2.94, -1.715], [0.611, 1.714, -1.308], [1.324, 0.748, -1.338], [-0.813, 1.778, -0.855], [-1.463, 0.945, -0.138], [-0.669, -0.126, 0.267], [-1.388, -1.063, 0.974], [-2.561, -1.018, 1.179], [-0.437, -2.136, 1.431], [-1.191, -3.269, 2.09], [-0.041, -4.509, 2.655], [3.015, 2.725, -1.417], [2.466, 4.068, -2.46], [2.451, 2.387, -3.061], [-1.387, 2.641, -1.161], [0.139, -2.485, 0.576], [0.276, -1.69, 2.124], [-1.75, -2.926, 2.954], [-1.873, -3.752, 1.399]]}

## O=C[C@H](Cl)CS

Relaxed:
{"atoms": ["O", "C", "C", "Cl", "C", "S", "H", "H", "H", "H", "H"],
 "positions": [[0.801, -0.287, 1.751], [1.284, -0.042, 0.676], [0.456, 0.274, -0.553], [0.969, 1.929, -1.033], [-1.035, 0.226, -0.315], [-1.631, -1.475, -0.139], [2.374, -0.007, 0.525], [0.749, -0.382, -1.372], [-1.554, 0.635, -1.178], [-1.299, 0.81, 0.562], [-1.115, -1.68, 1.077]]}

1.660 eV higher:
{"atoms": ["O", "C", "C", "Cl", "C", "S", "H", "H", "H", "H", "H"],
 "positions": [[0.831, -0.294, 1.783], [1.25, -0.071, 0.803], [0.433, 0.277, -0.591], [0.927, 1.952, -1.174], [-1.044, 0.236, -0.456], [-1.55, -1.471, -0.116], [2.413, 0.034, 0.626], [0.656, -0.504, -1.373], [-1.593, 0.582, -1.225], [-1.239, 0.748, 0.608], [-1.064, -1.726, 1.006]]}

## C#C[C@H]1CC=CCC1

Relaxed:
{"atoms": ["C", "C", "C", "C", "C", "C", "C", "C", "H", "H", "H", "H", "H", "H", "H", "H", "H", "H"],
 "positions": [[-1.488, 3.001, -0.518], [-1.141, 1.872, -0.276], [-0.688, 0.51, 0.004], [-0.347, -0.232, -1.292], [0.332, -1.542, -1.015], [0.856, -1.862, 0.17], [0.858, -0.933, 1.349], [0.522, 0.497, 0.943], [-1.8, 3.994, -0.726], [-1.504, -0.026, 0.499], [-1.257, -0.397, -1.871], [0.296, 0.402, -1.909], [0.388, -2.252, -1.83], [1.308, -2.837, 0.302], [1.834, -0.962, 1.835], [0.14, -1.288, 2.095], [0.32, 1.111, 1.821], [1.369, 0.945, 0.419]]}

3.303 eV higher:
{"atoms": ["C", "C", "C", "C", "C", "C", "C", "C", "H", "H", "H", "H", "H", "H", "H", "H", "H", "H"],
 "positions": [[-1.548, 2.984, -0.728], [-1.14, 1.849, -0.378], [-0.68, 0.396, 0.037], [-0.286, -0.178, -1.349], [0.319, -1.554, -1.157], [0.809, -1.843, 0.222], [0.855, -0.967, 1.273], [0.538, 0.55, 0.883], [-1.78, 3.862, -0.715], [-1.498, 0.036, 0.568], [-1.313, -0.461, -1.894], [0.289, 0.324, -1.943], [0.281, -2.317, -1.85], [1.239, -2.835, 0.239], [1.918, -0.877, 1.74], [0.216, -1.245, 2.08], [0.288, 1.062, 1.715], [1.289, 1.045, 0.365]]}

## C=CCC(=O)/C=C\[C@H](O)CO

0.268 eV higher:
{"atoms": ["C", "C", "C", "C", "O", "C", "C", "C", "O", "C", "O", "H", "H", "H", "H", "H", "H", "H", "H", "H", "H", "H", "H"],
 "positions": [[-3.357, 1.83, -0.902], [-2.971, 0.603, -0.516], [-2.481, 0.24, 0.881], [-1.054, -0.259, 0.795], [-0.761, -1.403, 1.103], [-0.029, 0.721, 0.382], [1.199, 0.385, -0.078], [1.768, -0.999, -0.149], [1.978, -1.568, 1.089], [3.112, -0.948, -0.838], [4.014, -0.211, -0.104], [-3.653, 2.028, -1.88], [-3.3, 2.672, -0.152], [-2.996, -0.204, -1.206], [-2.536, 1.148, 1.498], [-3.09, -0.554, 1.283], [-0.358, 1.78, 0.389], [1.861, 1.226, -0.346], [1.069, -1.612, -0.784], [1.113, -1.7, 1.463], [3.414, -2.024, -1.025], [3.025, -0.495, -1.846], [4.036, -0.608, 0.787]]}

Relaxed:
{"atoms": ["C", "C", "C", "C", "O", "C", "C", "C", "O", "C", "O", "H", "H", "H", "H", "H", "H", "H", "H", "H", "H", "H", "H"],
 "positions": [[-3.323, 1.833, -0.874], [-2.974, 0.603, -0.502], [-2.483, 0.242, 0.87], [-1.051, -0.254, 0.821], [-0.777, -1.403, 1.13], [-0.037, 0.724, 0.378], [1.195, 0.405, -0.046], [1.755, -0.992, -0.174], [1.978, -1.586, 1.096], [3.105, -0.973, -0.857], [4.041, -0.228, -0.104], [-3.663, 2.04, -1.878], [-3.283, 2.663, -0.18], [-3.026, -0.209, -1.22], [-2.524, 1.122, 1.516], [-3.087, -0.55, 1.309], [-0.343, 1.762, 0.38], [1.859, 1.211, -0.335], [1.062, -1.607, -0.76], [1.098, -1.723, 1.469], [3.442, -2.004, -0.994], [3.03, -0.497, -1.833], [4.006, -0.58, 0.79]]}

## COc1ccc([C@H](O)[C@H](O)CF)cc1

2.041 eV higher:
{"atoms": ["C", "O", "C", "C", "C", "C", "C", "O", "C", "O", "C", "F", "C", "C", "H", "H", "H", "H", "H", "H", "H", "H", "H", "H", "H", "H", "H"],
 "positions": [[2.947, -1.094, 3.25], [1.576, -0.87, 3.208], [1.018, -0.759, 2.086], [-0.435, -0.542, 2.187], [-1.147, -0.47, 0.915], [-0.488, -0.541, -0.291], [-1.333, -0.42, -1.58], [-0.62, -0.722, -2.617], [-1.833, 1.077, -1.785], [-2.526, 1.132, -2.951], [-0.65, 2.069, -1.842], [-1.088, 3.281, -2.151], [0.834, -0.789, -0.331], [1.499, -0.903, 0.835], [3.316, -1.197, 4.262], [3.205, -2.068, 2.756], [3.526, -0.303, 2.683], [-0.857, -0.515, 3.128], [-2.254, -0.214, 1.011], [-2.317, -0.948, -1.454], [-1.162, -0.472, -3.419], [-2.466, 1.416, -0.924], [-2.68, 1.978, -3.179], [0.143, 1.739, -2.52], [-0.163, 2.107, -0.795], [1.374, -0.877, -1.323], [2.675, -1.038, 0.78]]}

Relaxed:
{"atoms": ["C", "O", "C", "C", "C", "C", "C", "O", "C", "O", "C", "F", "C", "C", "H", "H", "H", "H", "H", "H", "H", "H", "H", "H", "H", "H", "H"],
 "positions": [[2.978, -1.13, 3.225], [1.588, -0.876, 3.259], [0.951, -0.776, 2.062], [-0.427, -0.559, 2.126], [-1.162, -0.449, 0.96], [-0.546, -0.542, -0.291], [-1.367, -0.361, -1.539], [-0.625, -0.785, -2.664], [-1.8, 1.093, -1.724], [-2.512, 1.129, -2.951], [-0.627, 2.044, -1.772], [-1.12, 3.302, -2.132], [0.822, -0.762, -0.344], [1.577, -0.883, 0.825], [3.297, -1.186, 4.261], [3.192, -2.077, 2.727], [3.516, -0.325, 2.722], [-0.898, -0.493, 3.096], [-2.233, -0.297, 1.023], [-2.285, -0.954, -1.455], [-1.134, -0.51, -3.433], [-2.457, 1.378, -0.897], [-2.623, 2.052, -3.196], [0.094, 1.744, -2.529], [-0.146, 2.136, -0.801], [1.306, -0.853, -1.305], [2.638, -1.062, 0.75]]}